**Acidities, calculated (gas phase, 298.15 K, ±2 kJ/mol)**

N#CN1CCN(C(N)=O)CC1:

| ion formed | atom | deprotonation enthalpy (kJ/mol) |
| --- | --- | --- |
| N#CN1CCN(C([NH-])=O)CC1 | N | 1456 |

CC(=O)CC(C)(N)O:

| ion formed | atom | deprotonation enthalpy (kJ/mol) |
| --- | --- | --- |
| [CH2-]C(=O)CC(C)(N)O | C | 1480 |
| CC(=O)[CH-]C(C)(N)O | C | 1485 |
| CC(=O)CC(C)(N)[O-] | O | 1530 |
| CC(=O)CC(C)([NH-])O | N | 1583 |

CC(C)(C)c1coc(CN)n1:

| ion formed | atom | deprotonation enthalpy (kJ/mol) |
| --- | --- | --- |
| CC(C)(C)c1coc(C[NH-])n1 | N | 1629 |

OC(F)CCCl:

| ion formed | atom | deprotonation enthalpy (kJ/mol) |
| --- | --- | --- |
| [O-]C(F)CCCl | O | 1462 |

CC(=O)CC(=O)CC(O)c1ccc(F)cc1:

| ion formed | atom | deprotonation enthalpy (kJ/mol) |
| --- | --- | --- |
| CC(=O)[CH-]C(=O)CC(O)c1ccc(F)cc1 | C | 1379 |
| CC(=O)CC(=O)[CH-]C(O)c1ccc(F)cc1 | C | 1432 |
| [CH2-]C(=O)CC(=O)CC(O)c1ccc(F)cc1 | C | 1455 |
| CC(=O)CC(=O)CC([O-])c1ccc(F)cc1 | O | 1457 |

NC(=O)c1nc(Cl)cc(Cl)n1:

| ion formed | atom | deprotonation enthalpy (kJ/mol) |
| --- | --- | --- |
| [NH-]C(=O)c1nc(Cl)cc(Cl)n1 | N | 1478 |

Cc1c[nH]c(Cl)n1:

| ion formed | atom | deprotonation enthalpy (kJ/mol) |
| --- | --- | --- |
| Cc1c[n-]c(Cl)n1 | N | 1424 |

CC1CCC(C=O)CC1:

| ion formed | atom | deprotonation enthalpy (kJ/mol) |
| --- | --- | --- |
| CC1CC[C-](C=O)CC1 | C | 1519 |

CS(=O)(=O)C(NC(=O)c1ccccc1)C(N)=O:

| ion formed | atom | deprotonation enthalpy (kJ/mol) |
| --- | --- | --- |
| CS(=O)(=O)C([N-]C(=O)c1ccccc1)C(N)=O | N | 1391 |
| CS(=O)(=O)[C-](NC(=O)c1ccccc1)C(N)=O | C | 1429 |
| CS(=O)(=O)C(NC(=O)c1ccccc1)C([NH-])=O | N | 1430 |
| [CH2-]S(=O)(=O)C(NC(=O)c1ccccc1)C(N)=O | C | 1478 |